Computed vibrations (gas phase, harmonic)

C=C[C@H](OC)OC/C=C/c1ccc([N+](=O)[O-])cc1, C13H15NO4:

Vibrational wavenumbers, cm⁻¹: 16, 20, 32, 54, 60, 81, 86, 111, 123, 163, 178, 197, 216, 249, 291, 307, 340, 384, 410, 418, 447, 486, 527, 541, 576, 598, 640, 678, 698, 738, 765, 822, 837, 847, 873, 886, 935, 964, 978, 983, 991, 995, 996, 1022, 1033, 1038, 1094, 1121, 1129, 1134, 1145, 1183, 1187, 1201, 1224, 1232, 1255, 1310, 1316, 1322, 1344, 1351, 1376, 1385, 1391, 1425, 1445, 1456, 1475, 1498, 1514, 1525, 1535, 1582, 1646, 1650, 1697, 1711, 2991, 3012, 3030, 3064, 3096, 3146, 3151, 3158, 3167, 3174, 3188, 3202, 3235, 3236, 3256
Zero-point energy: 165.3 kcal/mol
Entropy at 298.15 K (vibrations below 60 cm^-1 counted as 60): 578.6 J/(mol K)
Rotational constants (GHz): 1.257, 0.117, 0.113

C=C[C@H](OC)OC/C=C\c1ccc([N+](=O)[O-])cc1, C13H15NO4:

Vibrational wavenumbers, cm⁻¹: 21, 32, 36, 63, 71, 82, 103, 123, 140, 175, 204, 216, 231, 263, 297, 337, 347, 369, 423, 441, 453, 523, 547, 563, 573, 599, 637, 682, 712, 729, 758, 780, 819, 858, 872, 894, 934, 966, 969, 988, 993, 998, 1014, 1019, 1032, 1036, 1084, 1093, 1118, 1125, 1133, 1172, 1187, 1204, 1216, 1238, 1253, 1295, 1316, 1333, 1345, 1379, 1385, 1395, 1400, 1435, 1451, 1454, 1482, 1499, 1517, 1526, 1535, 1581, 1646, 1648, 1694, 1696, 3012, 3019, 3038, 3082, 3088, 3151, 3152, 3158, 3176, 3176, 3189, 3196, 3230, 3235, 3256
Zero-point energy: 165.7 kcal/mol
Entropy at 298.15 K (vibrations below 60 cm^-1 counted as 60): 566.8 J/(mol K)
Rotational constants (GHz): 0.829, 0.190, 0.161

O=C(CC(F)F)NCCO, C5H9F2NO2:

Vibrational wavenumbers, cm⁻¹: 27, 39, 70, 95, 144, 189, 248, 307, 390, 410, 440, 470, 523, 566, 611, 656, 756, 818, 909, 938, 986, 1050, 1100, 1109, 1120, 1144, 1148, 1223, 1261, 1286, 1307, 1356, 1382, 1403, 1408, 1433, 1474, 1479, 1485, 1511, 1576, 1729, 2998, 3057, 3078, 3087, 3119, 3128, 3144, 3663, 3688
Zero-point energy: 95.1 kcal/mol
Entropy at 298.15 K (vibrations below 60 cm^-1 counted as 60): 429.7 J/(mol K)
Rotational constants (GHz): 3.423, 0.566, 0.537

COC(=O)/C(=C/c1ccc(/C=N/O)cn1)c1conn1, C12H10N4O4:

Vibrational wavenumbers, cm⁻¹: 28, 32, 40, 51, 75, 102, 110, 127, 132, 158, 172, 190, 210, 247, 292, 321, 348, 384, 386, 415, 420, 440, 450, 525, 556, 609, 622, 636, 660, 681, 711, 767, 780, 795, 860, 867, 868, 895, 930, 940, 949, 970, 974, 998, 1008, 1028, 1044, 1090, 1148, 1151, 1186, 1217, 1230, 1238, 1264, 1289, 1295, 1304, 1311, 1336, 1393, 1406, 1454, 1462, 1482, 1497, 1508, 1521, 1594, 1600, 1642, 1676, 1688, 1763, 3068, 3125, 3152, 3161, 3185, 3203, 3205, 3217, 3315, 3840
Zero-point energy: 135.8 kcal/mol
Entropy at 298.15 K (vibrations below 60 cm^-1 counted as 60): 578.3 J/(mol K)
Rotational constants (GHz): 0.626, 0.162, 0.133

O=C(O)[C@H]1C[C@H](C(=O)Oc2cncc(/C=N/O)c2)S1, C11H10N2O5S:

Vibrational wavenumbers, cm⁻¹: 12, 17, 35, 45, 59, 67, 84, 110, 134, 154, 198, 201, 266, 285, 307, 312, 362, 385, 419, 446, 472, 478, 544, 576, 581, 593, 617, 639, 656, 693, 715, 752, 797, 806, 826, 837, 905, 931, 944, 959, 973, 992, 999, 1016, 1031, 1042, 1067, 1155, 1161, 1168, 1175, 1178, 1198, 1220, 1260, 1274, 1302, 1305, 1313, 1337, 1382, 1419, 1440, 1466, 1484, 1506, 1614, 1651, 1680, 1812, 1818, 3094, 3107, 3126, 3129, 3160, 3169, 3186, 3216, 3774, 3840
Zero-point energy: 130.7 kcal/mol
Entropy at 298.15 K (vibrations below 60 cm^-1 counted as 60): 578.9 J/(mol K)
Rotational constants (GHz): 0.940, 0.120, 0.112

O=C(O)[C@H]1C[C@H](C(=O)Oc2cncc(/C=N\O)c2)S1, C11H10N2O5S:

Vibrational wavenumbers, cm⁻¹: 12, 19, 28, 40, 48, 63, 76, 111, 158, 175, 190, 220, 259, 282, 306, 328, 394, 433, 451, 453, 486, 508, 543, 552, 608, 616, 628, 655, 694, 704, 716, 739, 800, 807, 817, 870, 903, 918, 933, 937, 947, 974, 995, 1011, 1032, 1043, 1069, 1158, 1159, 1161, 1175, 1178, 1206, 1217, 1260, 1281, 1298, 1326, 1340, 1360, 1373, 1399, 1420, 1459, 1485, 1495, 1619, 1637, 1694, 1812, 1818, 3093, 3105, 3124, 3159, 3164, 3173, 3188, 3273, 3771, 3840
Zero-point energy: 131.2 kcal/mol
Entropy at 298.15 K (vibrations below 60 cm^-1 counted as 60): 574.0 J/(mol K)
Rotational constants (GHz): 0.875, 0.137, 0.124